## Geometry, computed (isolated molecules, Å, at the energy minimum)

23
C10H11NS
H 2.2468 -0.4481 -0.6949
C -2.7819 -2.6961 -1.5378
S -0.4512 -1.6396 -0.6363
H -2.2383 1.9527 -0.8495
H 1.8680 1.2346 3.8615
N 3.1391 0.5818 2.3853
C -1.9859 -1.6269 -1.4786
C 0.7559 0.7113 2.1001
H -2.5505 -3.6085 -1.0069
H 4.2087 -0.1073 0.7718
H 0.5029 1.0041 -1.8559
C 2.1139 -0.0648 0.3076
H -3.6790 -2.6720 -2.1387
C -0.3709 1.0489 -1.2162
C 3.2146 0.1221 1.1332
C -0.3872 0.1003 -0.0594
H -1.3113 2.5728 -2.3246
H -1.2705 0.2798 0.5536
C 0.8454 0.2398 0.7960
H -2.2248 -0.7130 -2.0090
C -1.3599 1.9017 -1.4797
H -0.2031 0.9614 2.5331
C 1.9191 0.8650 2.8454

Structure: C=CS[C@H](C=C)c1ccncc1

31
C11H17NO2
H 3.2675 -2.6688 -1.3088
C -0.7238 2.6738 1.6719
H -2.2281 4.0890 0.9728
H 1.7984 -3.0862 -2.3022
H -0.0673 0.8444 -1.6103
C -1.4364 4.0028 1.7138
H -1.8060 2.1233 0.0252
O -0.9034 -3.3605 -0.5785
N -1.0669 1.8496 0.6473
O 0.1220 2.3659 2.4945
H 3.2581 -0.3446 -2.2788
H -1.0250 -0.1578 2.4380
C -0.5568 0.1102 -0.9677
C 2.3643 -2.3239 -1.7873
C -0.4752 -2.2862 -0.2164
H -0.9382 -2.6299 1.8301
C -0.4603 0.5421 0.4892
C 0.0689 -1.2691 -1.2055
C 1.5801 -1.2328 -1.1196
H 1.9933 -0.8427 -0.1990
H 0.5963 -1.8021 1.5509
C 2.3599 -0.9355 -2.3686
H 0.5851 0.6548 0.7813
H 1.7960 -0.7749 -3.2762
H -0.7046 4.7903 1.5472
H -0.2030 -1.6288 -2.1995
C -1.1073 -0.4931 1.4052
H -1.8535 4.1412 2.7079
H -2.1712 -0.5618 1.1601
H -1.6144 0.0751 -1.2506
C -0.4486 -1.8638 1.2336

Structure: CC(=O)N[C@H]1CCC(=O)[C@H](C2CC2)C1

31
C11H17NO2
H 0.2028 -4.3098 3.2511
C -0.0760 -2.3413 2.5117
C 0.3789 1.2501 -2.5143
H 1.5097 0.0634 -0.3105
C 0.0407 0.3829 -3.6941
O -1.2278 -2.1464 2.8609
H -1.2125 -0.8272 0.7445
H -1.2910 0.6352 -1.3500
C -0.4693 1.7979 -3.6194
C -0.1854 0.7389 1.7760
H -0.8727 2.8081 1.6733
C 0.4585 -0.2096 -0.4585
H 1.3901 1.6292 -2.4583
H 0.4390 -1.0995 -1.0895
H -1.5201 1.9424 -3.4139
C 0.7891 -3.4013 3.1475
H 1.6924 -3.6115 2.5786
H 1.0686 -3.0674 4.1449
H 0.8492 1.0288 1.9807
C -0.1790 -0.5046 0.8912
N 0.5117 -1.6099 1.5277
C -0.2924 2.1534 -0.2667
H 1.4827 -1.7607 1.3211
H -1.9629 1.6207 0.9398
H 0.8192 0.1619 -4.4076
C -0.9140 1.8943 1.0854
H -0.0316 2.5322 -4.2768
C -0.2496 0.9412 -1.1873
O 0.1833 3.2231 -0.5750
H -0.6606 0.5010 2.7263
H -0.6713 -0.4156 -3.5384

Structure: CC(=O)N[C@H]1CCC(=O)[C@@H](C2CC2)C1

21
C7H10N2OS
C 2.6122 -1.0219 -0.5922
S 2.4944 -0.6750 1.0768
H 0.0470 0.7449 4.9477
N 0.5363 0.3233 3.2021
H -1.1207 -1.6909 -2.0345
H -0.8318 -0.1591 -2.8909
H -0.9125 1.8064 0.2273
O -0.4623 0.5695 4.1534
C 0.3993 -0.3643 -0.3814
C -1.2108 1.3837 -0.7277
H -2.2822 1.5316 -0.8543
C 1.4357 -0.8134 -1.2533
C 0.8332 -0.2593 0.9260
H -0.6859 1.9247 -1.5265
H -2.4042 -0.4827 -2.1463
H 3.5498 -1.3490 -1.0081
C 0.0084 0.0769 2.0624
H 1.3159 -0.9659 -2.3140
H -1.0698 0.0907 1.9263
C -1.3312 -0.6240 -2.0297
N -0.9208 -0.0463 -0.7631

Structure: CN(C)c1ccsc1/C=N/O